## Computed vibrations (gas phase, harmonic)

### O=C(c1ccccc1)[C@@H]1CCCC[C@@H]1O[C@@]12CCO[C@@H]1NCNC2, C19H26N2O3

Vibrational wavenumbers, cm⁻¹: 27, 30, 48, 55, 85, 89, 103, 112, 144, 152, 169, 186, 211, 236, 261, 281, 301, 309, 342, 366, 391, 410, 424, 434, 468, 474, 490, 507, 516, 524, 591, 624, 648, 662, 683, 699, 705, 725, 755, 763, 777, 802, 834, 843, 851, 866, 886, 904, 915, 928, 937, 951, 958, 960, 985, 997, 999, 1009, 1016, 1017, 1029, 1040, 1044, 1050, 1065, 1093, 1098, 1103, 1107, 1118, 1147, 1157, 1170, 1173, 1174, 1192, 1196, 1199, 1210, 1213, 1240, 1247, 1252, 1269, 1282, 1304, 1317, 1322, 1328, 1331, 1342, 1344, 1346, 1355, 1362, 1375, 1382, 1393, 1396, 1402, 1421, 1429, 1436, 1474, 1476, 1481, 1488, 1494, 1495, 1497, 1505, 1509, 1515, 1527, 1540, 1628, 1646, 1738, 2960, 2998, 3011, 3015, 3017, 3026, 3036, 3043, 3043, 3058, 3060, 3076, 3076, 3081, 3089, 3102, 3108, 3110, 3120, 3182, 3190, 3199, 3206, 3211, 3517, 3542
Zero-point energy: 273.0 kcal/mol
Entropy at 298.15 K (vibrations below 60 cm^-1 counted as 60): 617.7 J/(mol K)
Rotational constants (GHz): 0.331, 0.203, 0.155

### FC(F)c1cccnn1, C5H4F2N2

Vibrational wavenumbers, cm⁻¹: 28, 129, 204, 310, 363, 371, 572, 578, 637, 702, 769, 834, 857, 969, 1017, 1024, 1065, 1093, 1095, 1144, 1180, 1209, 1292, 1383, 1383, 1451, 1484, 1608, 1634, 3143, 3198, 3210, 3223
Zero-point energy: 56.0 kcal/mol
Entropy at 298.15 K (vibrations below 60 cm^-1 counted as 60): 356.7 J/(mol K)
Rotational constants (GHz): 3.762, 1.128, 1.026

### FC(F)/C=C\[C@@H]1C[C@@H]1S, C6H8F2S

Vibrational wavenumbers, cm⁻¹: 24, 27, 122, 149, 207, 241, 290, 367, 412, 419, 530, 592, 658, 678, 785, 837, 841, 893, 936, 1007, 1030, 1047, 1076, 1083, 1107, 1132, 1144, 1192, 1230, 1278, 1330, 1344, 1372, 1402, 1480, 1492, 1722, 2692, 3124, 3147, 3171, 3177, 3189, 3194, 3243
Zero-point energy: 80.6 kcal/mol
Entropy at 298.15 K (vibrations below 60 cm^-1 counted as 60): 408.0 J/(mol K)
Rotational constants (GHz): 3.133, 0.544, 0.507